Geometry (computed, gas phase, Å, at the energy minimum)

18
C5H7N3O3
C 0.6041 1.2613 1.8471
C -1.6413 -2.2838 -1.6343
H 1.4885 -2.2941 -1.9273
C 0.4828 -2.0245 -1.6686
N 0.0854 0.2000 1.0906
O -0.8892 2.7490 0.7708
H 0.2678 1.2222 2.8797
N 0.1628 2.6632 1.3794
H 1.6885 1.3064 1.8087
H -0.9242 0.1559 1.1336
H -2.5677 -2.7795 -1.8613
O -0.5138 -2.8531 -2.1055
C -0.0813 -1.0127 -0.9775
C 0.5307 0.1588 -0.2981
N -1.4629 -1.1983 -0.9639
H 1.6172 0.0656 -0.3127
O 0.8930 3.5925 1.6805
H 0.2596 1.0713 -0.8412
SMILES: O=[N+]([O-])CNCc1cocn1

30
C10H17O2P
C -0.4512 3.0297 -0.2961
H 2.9130 -0.7108 -0.3964
C 0.9436 -2.3415 1.1565
C -3.2187 -0.0349 1.0686
H -2.8829 -1.0610 1.0822
H 0.1113 3.5154 0.4946
H -1.7715 3.3140 -1.9116
C 0.6990 -0.8709 1.2528
C -1.1981 3.7687 -1.1144
H 1.6120 -2.6315 1.9656
C -2.3590 0.9767 0.9770
P 1.7579 -2.8961 -0.4238
H -0.3953 1.2867 1.7511
H 3.6961 -1.9116 -1.4493
H -2.7199 1.9976 0.9605
C 3.1940 -1.7588 -0.4940
C -0.3239 1.5410 -0.3793
H 3.8970 -2.0063 0.2999
H 0.7311 1.2740 -0.4631
O -0.5427 -0.5486 0.8379
H -0.8509 1.1600 -1.2558
H 0.0097 -2.8930 1.2475
H 1.0835 -2.3284 -2.6638
C -0.8732 0.8494 0.8720
O 1.5121 -0.0583 1.6219
H -0.3251 -2.5294 -1.6214
C 0.6763 -2.1044 -1.6781
H 0.6067 -1.0232 -1.5622
H -4.2804 0.1526 1.1338
H -1.2507 4.8429 -1.0125
SMILES: C=CC[C@@H](C=C)OC(=O)CP(C)C

26
C11H8F3NO2S
C 0.2694 -1.0430 1.0785
H 1.9665 1.6572 -4.3173
C -1.3963 -0.4951 2.7406
H 2.7799 -2.0342 -0.9963
F -2.7888 1.9876 3.4503
C -3.0998 1.2885 2.3504
C 1.2827 -0.5256 -1.3837
H 0.0910 -1.9989 3.0069
N 0.2477 0.1851 -1.0221
H -1.7793 1.4528 -0.0383
O 1.0797 -0.9867 -3.9435
C 1.3900 -1.7804 0.6299
F -4.1272 0.4943 2.6767
C -0.2684 -0.0589 0.2153
C -1.9255 0.4877 1.8697
O 3.3163 -0.4925 -2.9903
C -1.3822 0.7077 0.6340
H 0.5665 1.6772 -3.1980
H 2.2154 2.0411 -2.5875
C 1.9140 -1.5209 -0.6068
H 1.8249 -2.5340 1.2725
H -1.8493 -0.6449 3.7100
S 1.9044 -0.2458 -3.0378
C -0.3213 -1.2448 2.3505
C 1.6265 1.4724 -3.3007
F -3.5367 2.1542 1.4371
SMILES: CS(=O)(=O)c1ccc2ccc(C(F)(F)F)cc2n1

16
C6H6FNO2
C 1.5335 0.0574 -0.8005
H -1.6201 -0.0957 1.9545
H -0.3726 -1.6228 0.3593
O 1.6124 -0.9646 -1.4320
C 0.2953 0.3621 0.0479
C -3.0219 -1.2461 0.9226
H 2.9573 1.2557 0.2539
F 3.6505 0.7531 -1.5701
C -1.9583 -0.2434 0.9303
O 0.2496 1.3973 0.6745
N -3.8482 -2.0535 0.9001
C 2.6070 1.1201 -0.7700
C -0.7964 -0.6689 0.0410
H 2.1940 2.0686 -1.1146
H -1.1152 -0.8271 -0.9905
H -2.3669 0.7079 0.5937
SMILES: N#CCCC(=O)C(=O)CF